# Computed isomers (gas phase, 298.15 K, ±0.009 eV)

## C6H13N3O3

isomer: relative enthalpy (eV)
CN[C@]1(O)C[C@](C=O)(NO)CN1: 0.045
CN[C@]1(O)C[C@@](C=O)(NO)CN1: 0.000

## C6H12N2O2

CCC/C(=N/O)NC(C)=O: 0.000
CCC/C(=N\O)NC(C)=O: 0.163